Calculated positions (Å), a relaxed molecule. Atoms in no particular order

atom x y z
H1 2.261 -3.851 0.690
H2 2.953 -1.485 0.764
C3 -3.076 -0.354 0.171
C4 -0.360 1.884 -1.484
C5 -0.152 -1.177 2.068
H6 -3.672 1.217 -2.255
C7 1.971 -1.772 1.120
C8 0.694 2.348 -2.282
C9 2.001 2.262 -1.831
H10 2.574 0.756 1.830
C11 -0.552 -2.509 2.014
H12 -3.018 -1.090 -1.769
C13 -1.740 1.951 -1.989
C14 0.314 -3.477 1.519
H15 -1.539 -2.782 2.360
H16 -0.876 1.071 0.434
C17 1.515 0.661 1.595
H18 0.959 1.203 2.362
C19 1.110 -0.793 1.617
H20 3.302 1.652 -0.232
H21 -1.460 -0.592 -1.112
C22 1.245 1.279 0.243
C23 -2.691 1.021 -1.843
N24 -3.504 -0.359 1.246
C25 -0.068 1.379 -0.218
C26 2.278 1.720 -0.577
C27 1.580 -3.105 1.074
H28 0.480 2.762 -3.258
H29 -1.995 2.837 -2.560
H30 -0.836 -0.434 2.459
C31 -2.514 -0.322 -1.182
H32 2.810 2.614 -2.456
H33 0.009 -4.513 1.481

Bonds of each atom but hydrogen, with their lengths:
C3: N24 1.157, C31 1.465
C4: C8 1.401, C13 1.471, C25 1.394
C5: C11 1.392, C19 1.394, H30 1.083
C7: H2 1.083, C19 1.395, C27 1.390
C8: C4 1.401, C9 1.385, H28 1.082
C9: C8 1.385, C26 1.394, H32 1.081
C11: C5 1.392, C14 1.390, H15 1.081
C13: C4 1.471, C23 1.338, H29 1.084
C14: C11 1.390, C27 1.393, H33 1.081
C17: H10 1.089, H18 1.091, C19 1.510, C22 1.511
C19: C5 1.394, C7 1.395, C17 1.510
C22: C17 1.511, C25 1.395, C26 1.391
C23: H6 1.082, C13 1.338, C31 1.507
N24: C3 1.157
C25: C4 1.394, H16 1.083, C22 1.395
C26: C9 1.394, H20 1.083, C22 1.391
C27: H1 1.081, C7 1.390, C14 1.393
C31: C3 1.465, H12 1.090, H21 1.090, C23 1.507

Double bond: C13=C23
Triple bond: C3#N24
Aromatic bonds: C4:C8, C4:C25, C5:C11, C5:C19, C7:C19, C7:C27, C8:C9, C9:C26, C11:C14, C14:C27, C22:C25, C22:C26

C23=C13 Z: C31 and C4 on the same side

SMILES: N#CC/C=C\c1cccc(Cc2ccccc2)c1

Atoms in the order of the SMILES: N24, C3, C31, C23, C13, C4, C8, C9, C26, C22, C17, C19, C7, C27, C14, C11, C5, C25